## Computed bond lengths and angles (isolated molecules, atoms numbered as in the SMILES, hydrogens last)

### Nc1noc(F)c1N

| bond | length (Å) |
| --- | --- |
| N1-C2 | 1.372 |
| C2:N3 | 1.311 |
| N3:O4 | 1.424 |
| O4:C5 | 1.320 |
| C5-F6 | 1.309 |
| C5:C7 | 1.350 |
| C7-N8 | 1.410 |
| C7:C2 | 1.428 |

| angle | value (degrees) |
| --- | --- |
| N1-C2-N3 | 122.7 |
| N1-C2-C7 | 124.2 |
| N3-C2-C7 | 113.0 |
| C2-N3-O4 | 104.8 |
| N3-O4-C5 | 107.2 |
| O4-C5-F6 | 115.8 |
| O4-C5-C7 | 113.6 |
| F6-C5-C7 | 130.5 |
| C5-C7-N8 | 133.0 |
| C5-C7-C2 | 101.4 |
| N8-C7-C2 | 125.6 |

### CC(=O)C[C@H](S)CCCc1ccccc1

| bond | length (Å) |
| --- | --- |
| C1-C2 | 1.505 |
| C2=O3 | 1.212 |
| C2-C4 | 1.514 |
| C4-C5 | 1.518 |
| C5-S6 | 1.825 |
| C5-C7 | 1.527 |
| C7-C8 | 1.525 |
| C8-C9 | 1.529 |
| C9-C10 | 1.503 |
| C10:C11 | 1.396 |
| C11:C12 | 1.390 |
| C12:C13 | 1.391 |
| C13:C14 | 1.390 |
| C14:C15 | 1.391 |
| C15:C10 | 1.394 |

| angle | value (degrees) |
| --- | --- |
| C1-C2-O3 | 121.9 |
| C1-C2-C4 | 116.1 |
| O3-C2-C4 | 122.0 |
| C2-C4-C5 | 114.7 |
| C4-C5-S6 | 111.6 |
| C4-C5-C7 | 110.3 |
| S6-C5-C7 | 108.6 |
| C5-C7-C8 | 115.5 |
| C7-C8-C9 | 113.5 |
| C8-C9-C10 | 111.6 |
| C9-C10-C11 | 120.3 |
| C9-C10-C15 | 121.1 |
| C11-C10-C15 | 118.6 |
| C10-C11-C12 | 120.8 |

### CS(=O)(=O)c1ccccc1/C=N\[C@]1(CN)COCc2onnc21

| bond | length (Å) |
| --- | --- |
| C1-S2 | 1.759 |
| S2=O3 | 1.434 |
| S2=O4 | 1.435 |
| S2-C5 | 1.778 |
| C5:C6 | 1.391 |
| C6:C7 | 1.389 |
| C7:C8 | 1.389 |
| C8:C9 | 1.390 |
| C9:C10 | 1.395 |
| C10-C11 | 1.495 |
| C11=N12 | 1.272 |
| N12-C13 | 1.459 |
| C13-C14 | 1.537 |
| C14-N15 | 1.455 |
| C13-C16 | 1.545 |
| C16-O17 | 1.420 |
| O17-C18 | 1.414 |
| C18-C19 | 1.486 |
| C19:O20 | 1.322 |
| O20:N21 | 1.461 |
| N21:N22 | 1.251 |
| N22:C23 | 1.379 |
| C10:C5 | 1.401 |
| C23-C13 | 1.497 |
| C23:C19 | 1.351 |

| angle | value (degrees) |
| --- | --- |
| C1-S2-O3 | 108.1 |
| C1-S2-O4 | 108.3 |
| C1-S2-C5 | 104.8 |
| O3-S2-O4 | 119.8 |
| O3-S2-C5 | 107.1 |
| O4-S2-C5 | 107.7 |
| S2-C5-C6 | 116.8 |
| S2-C5-C10 | 122.0 |
| C6-C5-C10 | 121.1 |
| C5-C6-C7 | 119.9 |
| C6-C7-C8 | 119.6 |
| C7-C8-C9 | 120.3 |
| C8-C9-C10 | 121.0 |
| C9-C10-C11 | 118.9 |

### CN(/C=C/N)CC1CC1

| bond | length (Å) |
| --- | --- |
| C1-N2 | 1.444 |
| N2-C3 | 1.401 |
| C3=C4 | 1.340 |
| C4-N5 | 1.416 |
| N2-C6 | 1.456 |
| C6-C7 | 1.509 |
| C7-C8 | 1.502 |
| C8-C9 | 1.504 |
| C9-C7 | 1.502 |

| angle | value (degrees) |
| --- | --- |
| C1-N2-C3 | 115.6 |
| C1-N2-C6 | 114.6 |
| C3-N2-C6 | 113.7 |
| N2-C3-C4 | 126.6 |
| C3-C4-N5 | 123.8 |
| N2-C6-C7 | 115.4 |
| C6-C7-C8 | 119.8 |
| C6-C7-C9 | 118.5 |
| C8-C7-C9 | 60.1 |
| C7-C8-C9 | 59.9 |
| C8-C9-C7 | 60.0 |

### C/C(=C/C(N)=O)N(C)C

| bond | length (Å) |
| --- | --- |
| C1-C2 | 1.506 |
| C2=C3 | 1.368 |
| C3-C4 | 1.461 |
| C4-N5 | 1.379 |
| C4=O6 | 1.225 |
| C2-N7 | 1.356 |
| N7-C8 | 1.448 |
| N7-C9 | 1.448 |

| angle | value (degrees) |
| --- | --- |
| C1-C2-C3 | 118.1 |
| C1-C2-N7 | 116.5 |
| C3-C2-N7 | 125.4 |
| C2-C3-C4 | 127.3 |
| C3-C4-N5 | 114.1 |
| C3-C4-O6 | 125.5 |
| N5-C4-O6 | 120.2 |
| C2-N7-C8 | 122.3 |
| C2-N7-C9 | 122.5 |
| C8-N7-C9 | 114.6 |

### C/C(=C\C(N)=O)N(C)C

| bond | length (Å) |
| --- | --- |
| C1-C2 | 1.500 |
| C2=C3 | 1.361 |
| C3-C4 | 1.470 |
| C4-N5 | 1.376 |
| C4=O6 | 1.223 |
| C2-N7 | 1.378 |
| N7-C8 | 1.452 |
| N7-C9 | 1.446 |

| angle | value (degrees) |
| --- | --- |
| C1-C2-C3 | 122.9 |
| C1-C2-N7 | 115.9 |
| C3-C2-N7 | 121.2 |
| C2-C3-C4 | 126.5 |
| C3-C4-N5 | 112.9 |
| C3-C4-O6 | 127.4 |
| N5-C4-O6 | 119.7 |
| C2-N7-C8 | 119.6 |
| C2-N7-C9 | 118.6 |
| C8-N7-C9 | 114.4 |